# Bond dissociation enthalpy by substituent, computed (gas phase, 298.15 K, machine-learned potential, ±0.02 eV)

substituent: molecule | product | bond dissociation enthalpy (eV)
vinyl: C=CCC(S)(OC)OC | [CH2]C=C + CO[C](S)OC | 3.087
4-fluorophenyl: COC(S)(Cc1ccc(F)cc1)OC | CO[C](S)OC + [CH2]c1ccc(F)cc1 | 3.215
acetamido: COC(S)(CNC(C)=O)OC | CO[C](S)OC + [CH2]NC(C)=O | 3.484
dimethylphosphino: COC(S)(CP(C)C)OC | CO[C](S)OC + [CH2]P(C)C | 3.511
acetoxy: COC(S)(COC(C)=O)OC | CO[C](S)OC + [CH2]OC(C)=O | 3.602
H: COC(C)(S)OC | CO[C](S)OC + [CH3] | 3.732